Geometry of CN(C)COC(=O)OCc1ccc(F)cc1, C11H14FNO3, calculated (gas phase, Å, at the energy minimum)

Rotational constants (GHz): 0.821, 0.295, 0.253

30
CN(C)COC(=O)OCc1ccc(F)cc1 C11H14FNO3
H -0.49 -0.04 -1.54
C 1.72 1.60 -2.07
C -0.48 0.67 -2.37
C 1.43 -0.37 -3.40
H 2.42 -0.18 -3.82
C -1.52 0.29 1.91
H 1.27 2.55 -1.78
H -3.62 -0.01 1.46
H 0.61 -2.18 2.81
H -1.54 1.35 1.73
C -0.33 -0.32 2.29
N 0.86 0.87 -2.91
H -1.12 0.29 -3.16
C -2.62 -1.82 1.98
C 0.94 0.47 2.43
O 1.74 0.37 1.23
H 0.79 -0.77 -4.18
C 1.36 1.18 0.24
O 2.08 0.89 -0.83
C -0.31 -1.70 2.51
H 1.57 0.06 3.20
C -1.46 -2.46 2.36
H 2.68 1.75 -2.56
O 0.52 2.04 0.33
H -1.46 -3.53 2.53
F -3.74 -2.55 1.83
H 1.53 -1.13 -2.61
C -2.68 -0.46 1.75
H 0.73 1.52 2.63
H -0.87 1.62 -2.01